Calculated effects of one substituent (isolated molecules, 298.15 K, machine-learned potential, ±0.5 kcal/mol)

**Bond dissociation enthalpy**

| substituent | molecule | product | bond dissociation enthalpy (kcal/mol) |
| --- | --- | --- | --- |
| nitro | NC(CO)C[N+](=O)[O-] | N[CH]CO + [CH2][N+](=O)[O-] | 84.9 |
| hydroxymethyl | NC(CO)CCO | N[CH]CO + [CH2]CO | 85.6 |
| trifluoromethyl | NC(CO)CC(F)(F)F | N[CH]CO + [CH2]C(F)(F)F | 87.1 |
| chloro | NC(CO)CCl | N[CH]CO + [CH2]Cl | 83.9 |
| H | CC(N)CO | [CH3] + N[CH]CO | 84.8 |
| bromo | NC(CO)CBr | N[CH]CO + [CH2]Br | 85.0 |
| methoxy | COCC(N)CO | [CH2]OC + N[CH]CO | 82.2 |
| ethyl | CCCC(N)CO | [CH2]CC + N[CH]CO | 83.9 |
| 4-fluorophenyl | NC(CO)Cc1ccc(F)cc1 | N[CH]CO + [CH2]c1ccc(F)cc1 | 72.9 |
| acetamido | CC(=O)NCC(N)CO | [CH2]NC(C)=O + N[CH]CO | 80.2 |

| substituent | molecule | product | bond dissociation enthalpy (kcal/mol) |
| --- | --- | --- | --- |
| cyclobutyl | CCC(C)(C)C1CCC1 | CC[C](C)C1CCC1 + [CH3] | 85.9 |
| acetyl | CCC(C)(C)C(C)=O | CC[C](C)C(C)=O + [CH3] | 77.7 |
| 4-chlorophenyl | CCC(C)(C)c1ccc(Cl)cc1 | CC[C](C)c1ccc(Cl)cc1 + [CH3] | 75.5 |
| 2-oxopropyl | CCC(C)(C)CC(C)=O | CC[C](C)CC(C)=O + [CH3] | 85.8 |
| cyclopropyl | CCC(C)(C)C1CC1 | CC[C](C)C1CC1 + [CH3] | 84.7 |
| trifluoromethoxy | CCC(C)(C)OC(F)(F)F | CC[C](C)OC(F)(F)F + [CH3] | 88.1 |
| trimethylsilyl | CCC(C)(C)[Si](C)(C)C | CC[C](C)[Si](C)(C)C + [CH3] | 81.9 |
| dihydroxyboryl | CCC(C)(C)B(O)O | CC[C](C)B(O)O + [CH3] | 79.3 |
| allyl | C=CCC(C)(C)CC | C=CC[C](C)CC + [CH3] | 87.1 |
| phenoxy | CCC(C)(C)Oc1ccccc1 | CC[C](C)Oc1ccccc1 + [CH3] | 84.3 |
| vinyl | C=CC(C)(C)CC | C=C[C](C)CC + [CH3] | 73.0 |
| mercapto | CCC(C)(C)S | CC[C](C)S + [CH3] | 83.2 |

**Imine formation with methylamine with CN**

| substituent | molecule | product | reaction enthalpy (kcal/mol) |
| --- | --- | --- | --- |
| H | CCC=O (propanal) | CCC=NC + O | -4.0 |
| 4-methylphenyl | Cc1ccc(C(C)C=O)cc1 | CN=CC(C)c1ccc(C)cc1 + O | -4.8 |
| difluoromethyl | CC(C=O)C(F)F | CN=CC(C)C(F)F + O | -6.4 |
| 4-pyridyl | CC(C=O)c1ccncc1 | CN=CC(C)c1ccncc1 + O | -5.4 |
| cyanomethyl | CC(C=O)CC#N | CN=CC(C)CC#N + O | -6.1 |
| carbamoyl | CC(C=O)C(N)=O | CN=CC(C)C(N)=O + O | -5.8 |
| methylthio | CSC(C)C=O | CN=CC(C)SC + O | -5.1 |
| methoxy | COC(C)C=O | CN=CC(C)OC + O | -6.0 |
| bromo | CC(Br)C=O | CN=CC(C)Br + O | -6.0 |
| methoxymethyl | COCC(C)C=O | CN=CC(C)COC + O | -5.2 |
| dihydroxyboryl | CC(C=O)B(O)O | CN=CC(C)B(O)O + O | -6.1 |
| trifluoromethoxy | CC(C=O)OC(F)(F)F | CN=CC(C)OC(F)(F)F + O | -6.5 |